# Calculated bond dissociation enthalpy by substituent (gas phase, 298.15 K, ±0.02 eV)

substituent	molecule	product	bond dissociation enthalpy (eV)
acetyl	CC(=O)c1cnc(C(=O)O)cn1	CC(=O)c1cnc(C(=O)O)[c]n1 + [H]	4.791
acetoxy	CC(=O)Oc1cnc(C(=O)O)cn1	CC(=O)Oc1cnc(C(=O)O)[c]n1 + [H]	4.809
amino	Nc1cnc(C(=O)O)cn1	Nc1cnc(C(=O)O)[c]n1 + [H]	4.774
methyl	Cc1cnc(C(=O)O)cn1	Cc1cnc(C(=O)O)[c]n1 + [H]	4.752
tert-butyl	CC(C)(C)c1cnc(C(=O)O)cn1	CC(C)(C)c1cnc(C(=O)O)[c]n1 + [H]	4.734
trifluoromethyl	O=C(O)c1cnc(C(F)(F)F)cn1	O=C(O)c1[c]nc(C(F)(F)F)cn1 + [H]	4.817
hydroxymethyl	O=C(O)c1cnc(CO)cn1	O=C(O)c1[c]nc(CO)cn1 + [H]	4.791
chloro	O=C(O)c1cnc(Cl)cn1	O=C(O)c1[c]nc(Cl)cn1 + [H]	4.813
fluoro	O=C(O)c1cnc(F)cn1	O=C(O)c1[c]nc(F)cn1 + [H]	4.834
ethynyl	C#Cc1cnc(C(=O)O)cn1	C#Cc1cnc(C(=O)O)[c]n1 + [H]	4.773
dimethylamino	CN(C)c1cnc(C(=O)O)cn1	CN(C)c1cnc(C(=O)O)[c]n1 + [H]	4.734
cyano	N#Cc1cnc(C(=O)O)cn1	N#Cc1cnc(C(=O)O)[c]n1 + [H]	4.816
formyl	O=Cc1cnc(C(=O)O)cn1	O=Cc1cnc(C(=O)O)[c]n1 + [H]	4.807
ethyl	CCc1cnc(C(=O)O)cn1	CCc1cnc(C(=O)O)[c]n1 + [H]	4.751
carbamoyl	NC(=O)c1cnc(C(=O)O)cn1	NC(=O)c1cnc(C(=O)O)[c]n1 + [H]	4.810
phenyl	O=C(O)c1cnc(-c2ccccc2)cn1	O=C(O)c1[c]nc(-c2ccccc2)cn1 + [H]	4.750
carboxy	O=C(O)c1cnc(C(=O)O)cn1	O=C(O)c1[c]nc(C(=O)O)cn1 + [H]	4.851
methylthio	CSc1cnc(C(=O)O)cn1	CSc1cnc(C(=O)O)[c]n1 + [H]	4.782
H	O=C(O)c1cnccn1	O=C(O)c1[c]nccn1 + [H]	4.774
methylsulfonyl	CS(=O)(=O)c1cnc(C(=O)O)cn1	CS(=O)(=O)c1cnc(C(=O)O)[c]n1 + [H]	4.828